## Tautomeric equilibria (computed, isolated molecules, 298.15 K, ±1.7 kJ/mol)

{"tautomer_a": "OC1=C(C(F)(F)F)CC(Cl)O1", "tautomer_b": "O=C1OC(Cl)CC1C(F)(F)F", "delta_h_a_to_b_kj_per_mol": -83, "delta_g_a_to_b_kj_per_mol": -82}
{"tautomer_a": "OC1=C(Cl)CC(Cl)O1", "tautomer_b": "O=C1OC(Cl)CC1Cl", "delta_h_a_to_b_kj_per_mol": -92, "delta_g_a_to_b_kj_per_mol": -90}
{"tautomer_a": "OC1=C(O)OC(Cl)C1", "tautomer_b": "O=C1OC(Cl)CC1O", "delta_h_a_to_b_kj_per_mol": -107, "delta_g_a_to_b_kj_per_mol": -105}
{"tautomer_a": "O=C1CC(Cl)OC1O", "tautomer_b": "O=C1OC(Cl)CC1O", "delta_h_a_to_b_kj_per_mol": -52, "delta_g_a_to_b_kj_per_mol": -52}
{"tautomer_a": "OC1=CC(Cl)OC1O", "tautomer_b": "O=C1OC(Cl)CC1O", "delta_h_a_to_b_kj_per_mol": -81, "delta_g_a_to_b_kj_per_mol": -79}
{"tautomer_a": "OC1=C(c2ccccc2)CC(Cl)O1", "tautomer_b": "O=C1OC(Cl)CC1c1ccccc1", "delta_h_a_to_b_kj_per_mol": -77, "delta_g_a_to_b_kj_per_mol": -77}
{"tautomer_a": "OC1=C(C(F)(F)F)CC(F)O1", "tautomer_b": "O=C1OC(F)CC1C(F)(F)F", "delta_h_a_to_b_kj_per_mol": -82, "delta_g_a_to_b_kj_per_mol": -82}
{"tautomer_a": "OCC1=C(O)OC(F)C1", "tautomer_b": "O=C1OC(F)CC1CO", "delta_h_a_to_b_kj_per_mol": -100, "delta_g_a_to_b_kj_per_mol": -97}
{"tautomer_a": "OC1=C(Cc2ccccc2)CC(F)O1", "tautomer_b": "O=C1OC(F)CC1Cc1ccccc1", "delta_h_a_to_b_kj_per_mol": -98, "delta_g_a_to_b_kj_per_mol": -97}
{"tautomer_a": "OC1=C(F)CC(F)O1", "tautomer_b": "O=C1OC(F)CC1F", "delta_h_a_to_b_kj_per_mol": -113, "delta_g_a_to_b_kj_per_mol": -111}
{"tautomer_a": "O=C1OC(F)CC1=[N+]([O-])O", "tautomer_b": "O=C1OC(F)CC1[N+](=O)[O-]", "delta_h_a_to_b_kj_per_mol": -21, "delta_g_a_to_b_kj_per_mol": -24}
{"tautomer_a": "O=[N+]([O-])C1=C(O)OC(F)C1", "tautomer_b": "O=C1OC(F)CC1[N+](=O)[O-]", "delta_h_a_to_b_kj_per_mol": -43, "delta_g_a_to_b_kj_per_mol": -46}
{"tautomer_a": "OC1=C(c2ccccc2)CC(F)O1", "tautomer_b": "O=C1OC(F)CC1c1ccccc1", "delta_h_a_to_b_kj_per_mol": -76, "delta_g_a_to_b_kj_per_mol": -76}
{"tautomer_a": "OCC1=C(O)OC(O)C1", "tautomer_b": "O=C1OC(O)CC1CO", "delta_h_a_to_b_kj_per_mol": -103, "delta_g_a_to_b_kj_per_mol": -99}
{"tautomer_a": "OC1=C(F)CC(O)O1", "tautomer_b": "O=C1OC(O)CC1F", "delta_h_a_to_b_kj_per_mol": -116, "delta_g_a_to_b_kj_per_mol": -115}